Isomers, calculated (gas phase, 298.15 K):

**C7H7NO3 (±0.2 kcal/mol)**

| isomer | enthalpy above the lowest of these (kcal/mol) |
| --- | --- |
| C#C[C@@H]1C(=O)N[C@@H]1CC(=O)O | 0.0 |
| C#C[C@@H]1C(=O)N[C@H]1CC(=O)O | 0.5 |

**C7H9F3O3 (±0.6 kcal/mol)**

| isomer | enthalpy above the lowest of these (kcal/mol) |
| --- | --- |
| CC1(C)C[C@@H](C(=O)OC(F)(F)F)O1 | 0.0 |
| O=C(OCC(F)(F)F)[C@@H](O)C1CC1 | 5.3 |
| O=C(OCC1CC1)[C@@H](O)C(F)(F)F | 5.8 |

**C5H7NO5 (±0.2 kcal/mol)**

| isomer | enthalpy above the lowest of these (kcal/mol) |
| --- | --- |
| O=C(/C=C/[C@@H](O)[N+](=O)[O-])CO | 0.0 |
| O=C(/C=C\[C@@H](O)[N+](=O)[O-])CO | 1.6 |

**C8H14O (±0.19 kcal/mol)**

| isomer | enthalpy above the lowest of these (kcal/mol) |
| --- | --- |
| O[C@@H]1CC[C@H]1C1CCC1 | 0.0 |
| O[C@@H]1CC[C@@H]1C1CCC1 | 0.8 |

**C9H11NOS (±0.2 kcal/mol)**

| isomer | enthalpy above the lowest of these (kcal/mol) |
| --- | --- |
| C[S@@](=O)[C@@H]1C[C@H]1c1ccncc1 | 0.0 |
| C[S@@](=O)[C@H]1C[C@@H]1c1ccncc1 | 1.0 |
| C[S@@](=O)[C@H]1C[C@H]1c1ccncc1 | 2.6 |
| C[S@@](=O)[C@@H]1C[C@@H]1c1ccncc1 | 3.1 |

**C9H12O2 (±0.5 kcal/mol)**

| isomer | enthalpy above the lowest of these (kcal/mol) |
| --- | --- |
| CC(=O)C[C@@H]1CCC=C1C=O | 0.0 |
| CC(=O)/C=C/C=C/CC(C)=O | 8.7 |
| C=C/C=C/[C@@H](C=O)CC(C)=O | 16.8 |
| C=CC[C@@H](C=O)/C=C/C(C)=O | 21.8 |
| C=CC[C@@H](C=C)O/C=C/C=O | 40.6 |
| C#CCCO/C=C/CC(C)=O | 51.0 |

**C6H9NO5S (±0.2 kcal/mol)**

| isomer | enthalpy above the lowest of these (kcal/mol) |
| --- | --- |
| CS(=O)(=O)C(=O)/C=C\[C@@H](O)C(N)=O | 0.0 |
| CS(=O)(=O)C(=O)/C=C/[C@@H](O)C(N)=O | 0.0 |

**C7H9NOS2 (±0.5 kcal/mol)**

| isomer | enthalpy above the lowest of these (kcal/mol) |
| --- | --- |
| O=C(CS)NCc1cccs1 | 0.0 |
| C[S@@](=O)C/N=C/c1cccs1 | 35.2 |
| CSC/C(=N\O)c1cccs1 | 43.1 |
| C[S@@](=O)[N@]1C[C@H]1c1cccs1 | 47.4 |